**Electron affinities of radicals, computed (gas phase, 298.15 K, machine-learned potential, ±2 kJ/mol)**

radical: anion, electron affinity (kJ/mol)
CSc1ccnc([S])n1: CSc1ccnc([S-])n1, 278.0